Computed positions (Å), a molecule relaxed and distorted. Atoms in the order of the SMILES, hydrogens last

C=CC[C@H](C#N)C(C)C

183.5 kJ/mol higher:
atom  x (Å)   y (Å)   z (Å)
C1    2.897   -0.697  -0.086
C2    1.825   -1.269  0.309
C3    0.538   -1.369  -0.428
C4    -0.609  -0.792  0.158
C5    -1.841  -1.052  -0.581
N6    -2.812  -1.237  -1.326
C7    -0.545  0.740   0.411
C8    -0.293  1.514   -0.925
C9    -1.569  1.298   1.103
H10   3.756   -0.565  0.592
H11   3.033   -0.324  -1.075
H12   1.791   -1.662  1.348
H13   0.312   -2.529  -0.590
H14   0.727   -1.081  -1.409
H15   -0.814  -1.266  1.107
H16   0.375   0.871   0.928
H17   0.719   1.112   -1.337
H18   -1.154  1.337   -1.588
H19   -0.216  2.603   -0.709
H20   -1.628  2.322   1.366
H21   -1.794  0.846   2.113
H22   -2.589  1.215   0.607

Relaxed:
atom  x (Å)   y (Å)   z (Å)
C1    2.920   -0.705  -0.079
C2    1.798   -1.275  0.357
C3    0.562   -1.447  -0.469
C4    -0.659  -0.768  0.177
C5    -1.852  -1.048  -0.631
N6    -2.781  -1.256  -1.288
C7    -0.497  0.748   0.395
C8    -0.286  1.500   -0.912
C9    -1.688  1.308   1.161
H10   3.789   -0.615  0.555
H11   2.997   -0.321  -1.089
H12   1.756   -1.650  1.375
H13   0.338   -2.511  -0.578
H14   0.721   -1.051  -1.472
H15   -0.829  -1.230  1.154
H16   0.399   0.863   1.009
H17   0.624   1.187   -1.421
H18   -1.129  1.343   -1.588
H19   -0.207  2.568   -0.718
H20   -1.539  2.366   1.375
H21   -1.832  0.787   2.108
H22   -2.605  1.210   0.578